Electron affinities of radicals (computed, gas phase, 298.15 K, ±0.5 kcal/mol)

{"radical": "CSc1cnccc1C[O]", "anion": "CSc1cnccc1C[O-]", "electron_affinity_kcal_per_mol": 58.3}
{"radical": "CSc1cnccc1[N]C(C)=O", "anion": "CSc1cnccc1[N-]C(C)=O", "electron_affinity_kcal_per_mol": 72.9}
{"radical": "[CH2]C(=O)Nc1ccncc1SC", "anion": "[CH2-]C(=O)Nc1ccncc1SC", "electron_affinity_kcal_per_mol": 53.3}
{"radical": "[CH2]C(=O)Oc1ccncc1SC", "anion": "[CH2-]C(=O)Oc1ccncc1SC", "electron_affinity_kcal_per_mol": 59.5}
{"radical": "Cc1ccncc1C([NH])=O", "anion": "Cc1ccncc1C([NH-])=O", "electron_affinity_kcal_per_mol": 73.7}